Calculated geometry (isolated molecules, Å, at the energy minimum)

S[C@@H]1NC[C@@]2(COC3CC3)CCCC[C@@]2(/C=C/c2cncnc2)N1, C18H26N4OS:

50
S[C@@H]1NC[C@@]2(COC3CC3)CCCC[C@@]2(/C=C/c2cncnc2)N1
S 1.39 -1.09 3.86
C 1.85 0.11 2.54
N 1.26 1.41 2.80
C -0.12 1.52 2.34
C -0.20 1.40 0.80
C -1.48 0.63 0.47
O -1.42 -0.69 1.00
C -2.46 -1.49 0.53
C -3.79 -1.41 1.23
C -2.88 -2.60 1.43
C -0.36 2.77 0.13
C 0.92 3.60 0.11
C 2.00 2.84 -0.65
C 2.31 1.53 0.05
C 1.08 0.62 0.28
C 0.76 -0.02 -1.05
C 0.83 -1.33 -1.32
C 0.50 -1.93 -2.61
C 0.47 -1.23 -3.82
N 0.12 -1.80 -4.98
C -0.18 -3.10 -4.93
N -0.15 -3.88 -3.85
C 0.19 -3.28 -2.71
N 1.44 -0.42 1.25
H 2.20 -2.07 3.44
H 2.93 0.22 2.59
H 1.36 1.67 3.77
H -0.76 0.75 2.79
H -0.50 2.49 2.65
H -1.62 0.57 -0.61
H -2.34 1.16 0.90
H -2.45 -1.65 -0.54
H -3.86 -0.71 2.05
H -4.69 -1.53 0.64
H -3.15 -3.54 0.98
H -2.36 -2.66 2.37
H -1.17 3.30 0.63
H -0.68 2.63 -0.91
H 0.72 4.57 -0.35
H 1.26 3.78 1.14
H 1.66 2.68 -1.68
H 2.91 3.44 -0.72
H 3.03 0.94 -0.52
H 2.76 1.77 1.01
H 0.45 0.67 -1.83
H 1.12 -2.01 -0.53
H 0.74 -0.18 -3.87
H -0.46 -3.56 -5.86
H 0.21 -3.91 -1.82
H 0.61 -0.99 1.40

Rotational constants (GHz): 0.286, 0.159, 0.135

S[C@@H]1S[C@@H]2CCCN[C@@H]2[C@@H]2CCNCSC[C@@H]21, C12H22N2S3:

39
S[C@@H]1S[C@@H]2CCCN[C@@H]2[C@@H]2CCNCSC[C@@H]21
S -0.58 1.97 -2.07
C 0.16 0.31 -2.21
S -1.04 -1.01 -2.53
C -1.11 -1.84 -0.90
C -2.47 -2.53 -0.82
C -3.61 -1.52 -0.67
C -3.31 -0.56 0.46
N -2.02 0.10 0.25
C -0.93 -0.88 0.27
C 0.49 -0.25 0.33
C 0.49 0.96 1.28
C 1.75 1.25 2.10
N 2.74 2.09 1.42
C 3.97 1.45 1.05
S 3.69 0.08 -0.11
C 2.36 0.78 -1.13
C 1.12 -0.09 -1.08
H -1.53 1.58 -1.21
H 0.75 0.38 -3.12
H -0.32 -2.59 -0.86
H -2.63 -3.16 -1.70
H -2.45 -3.19 0.05
H -3.72 -0.96 -1.60
H -4.55 -2.04 -0.48
H -4.08 0.21 0.52
H -3.32 -1.11 1.42
H -1.88 0.77 0.99
H -1.03 -1.50 1.18
H 1.10 -1.01 0.82
H -0.28 0.75 2.04
H 0.19 1.87 0.76
H 1.44 1.77 3.00
H 2.21 0.30 2.42
H 2.94 2.92 1.96
H 4.62 2.20 0.59
H 4.51 0.97 1.88
H 2.16 1.79 -0.76
H 2.72 0.85 -2.16
H 1.44 -1.10 -1.37

Rotational constants (GHz): 0.632, 0.243, 0.227

S[C@@H]1S[C@@H]2CCCN[C@@H]2[C@@H]2CCNCSC[C@H]21, C12H22N2S3:

39
S[C@@H]1S[C@@H]2CCCN[C@@H]2[C@@H]2CCNCSC[C@H]21
S 1.26 -3.12 -1.84
C 1.47 -1.49 -1.07
S 1.81 -1.82 0.67
C 1.96 -0.12 1.25
C 2.25 -0.12 2.75
C 1.05 -0.59 3.56
C -0.21 0.17 3.15
N -0.47 0.14 1.71
C 0.66 0.65 0.95
C 0.36 0.79 -0.55
C -0.89 1.68 -0.70
C -2.27 0.98 -0.62
N -3.05 0.90 -1.85
C -2.52 0.08 -2.90
S -0.98 0.63 -3.73
C 0.35 -0.27 -2.87
C 0.29 -0.52 -1.36
H 0.33 -3.54 -0.98
H 2.38 -1.09 -1.53
H 2.79 0.34 0.71
H 3.13 -0.72 2.96
H 2.49 0.91 3.03
H 0.89 -1.66 3.40
H 1.24 -0.45 4.62
H -0.11 1.22 3.44
H -1.08 -0.22 3.67
H -0.62 -0.83 1.44
H 0.83 1.67 1.31
H 1.21 1.35 -0.96
H -0.84 2.22 -1.64
H -0.84 2.42 0.10
H -2.18 -0.03 -0.22
H -2.89 1.52 0.10
H -3.24 1.83 -2.20
H -2.37 -0.94 -2.53
H -3.25 0.03 -3.70
H 0.45 -1.24 -3.37
H 1.24 0.31 -3.10
H -0.62 -1.07 -1.10

Rotational constants (GHz): 0.507, 0.283, 0.208

S[C@@H]1S[C@@H]2CCCN[C@H]2[C@@H]2CCNCSC[C@H]21, C12H22N2S3:

39
S[C@@H]1S[C@@H]2CCCN[C@H]2[C@@H]2CCNCSC[C@H]21
S -1.32 3.00 2.66
C -1.06 1.46 1.73
S -0.50 0.24 2.93
C -0.33 -1.17 1.83
C 0.19 -2.35 2.65
C 0.37 -3.58 1.77
C 1.23 -3.23 0.56
N 0.74 -2.07 -0.19
C 0.59 -0.88 0.65
C 0.10 0.28 -0.23
C 1.05 0.47 -1.43
C 0.41 0.54 -2.82
N -0.07 1.83 -3.29
C -1.42 2.22 -3.07
S -2.09 2.27 -1.33
C -0.59 2.71 -0.41
C -0.11 1.60 0.53
H -0.07 3.09 3.11
H -2.06 1.19 1.37
H -1.33 -1.42 1.44
H 1.15 -2.07 3.09
H -0.50 -2.55 3.48
H -0.61 -3.93 1.42
H 0.82 -4.39 2.34
H 1.31 -4.07 -0.12
H 2.25 -2.99 0.90
H -0.15 -2.30 -0.60
H 1.58 -0.63 1.05
H -0.88 -0.02 -0.62
H 1.72 -0.39 -1.45
H 1.68 1.35 -1.28
H -0.42 -0.17 -2.88
H 1.16 0.20 -3.54
H 0.59 2.57 -3.11
H -2.09 1.52 -3.57
H -1.56 3.20 -3.50
H -0.79 3.62 0.16
H 0.18 2.94 -1.14
H 0.86 1.92 0.94

Rotational constants (GHz): 0.441, 0.298, 0.194

S[C@@H]1S[C@H]2CCCN[C@@H]2[C@H]2CCNCSC[C@@H]21, C12H22N2S3:

39
S[C@@H]1S[C@H]2CCCN[C@@H]2[C@H]2CCNCSC[C@@H]21
S 0.13 -2.49 -2.11
C 1.41 -1.88 -0.94
S 1.34 -2.64 0.68
C -0.24 -1.94 1.20
C -0.54 -2.45 2.61
C -1.87 -1.88 3.10
C -1.86 -0.37 2.97
N -1.58 -0.01 1.59
C -0.24 -0.42 1.16
C 0.05 0.19 -0.22
C 0.11 1.72 -0.12
C -0.54 2.48 -1.30
N 0.36 3.47 -1.87
C 1.21 2.94 -2.92
S 2.50 1.81 -2.36
C 1.63 0.22 -2.27
C 1.35 -0.34 -0.86
H 0.45 -3.78 -1.96
H 2.38 -2.16 -1.34
H -1.01 -2.30 0.51
H 0.26 -2.13 3.28
H -0.56 -3.54 2.62
H -2.05 -2.17 4.14
H -2.69 -2.28 2.49
H -2.84 0.04 3.24
H -1.12 0.05 3.67
H -1.69 0.99 1.47
H 0.54 -0.07 1.87
H -0.80 -0.10 -0.86
H -0.35 2.06 0.80
H 1.15 2.04 -0.05
H -0.89 1.77 -2.06
H -1.43 3.01 -0.94
H -0.17 4.25 -2.26
H 1.74 3.77 -3.39
H 0.64 2.41 -3.69
H 0.73 0.29 -2.87
H 2.29 -0.48 -2.79
H 2.18 -0.06 -0.21

Rotational constants (GHz): 0.532, 0.254, 0.196